## Computed proton affinities (gas phase, 298.15 K, ±0.4 kcal/mol)

### O=C1OCC1Cl

| ion formed | atom | proton affinity (kcal/mol) |
| --- | --- | --- |
| [OH+]=C1OCC1Cl | O | 182.4 |

### CCCC(CN)CC=O

| ion formed | atom | proton affinity (kcal/mol) |
| --- | --- | --- |
| CCCC(C[NH3+])CC=O | N | 231.5 |

### CCCCCSC

| ion formed | atom | proton affinity (kcal/mol) |
| --- | --- | --- |
| CCCCC[SH+]C | S | 204.0 |

### CC(C)C1CCO1

| ion formed | atom | proton affinity (kcal/mol) |
| --- | --- | --- |
| CC(C)C1CC[OH+]1 | O | 201.8 |

### CC(CC=O)CCC=O

| ion formed | atom | proton affinity (kcal/mol) |
| --- | --- | --- |
| CC(CC=[OH+])CCC=O | O | 208.9 |
| CC(CC=O)CCC=[OH+] | O | 208.6 |

### CC(C)C(C)(C)CS

| ion formed | atom | proton affinity (kcal/mol) |
| --- | --- | --- |
| CC(C)C(C)(C)C[SH2+] | S | 194.7 |